Tautomers (calculated, gas phase, 298.15 K, ±0.013 to 0.03 eV):

tautomer A,tautomer B,ΔH (A to B) (eV),ΔG (A to B) (eV),B at equilibrium (%)
CC(C)C(N)C(=O)NCC(=N)O,CC(C)C(N)C(=O)NCC(N)=O,-0.550,-0.584,>99
CC(C)C(=N)C(O)NCC(=N)O,CC(C)C(N)C(=O)NCC(N)=O,-1.611,-1.596,>99
CC(C)=C(N)C(O)NC=C(N)O,CC(C)C(N)C(=O)NCC(N)=O,-2.070,-2.060,>99
CC(C)=C(N)C(O)NCC(=N)O,CC(C)C(N)C(=O)NCC(N)=O,-1.740,-1.709,>99
CC(C)CNC(O)=CCc1ccccc1,CC(C)CNC(=O)CCc1ccccc1,-1.174,-1.162,>99
CC(C)CN=C(O)CCc1ccccc1,CC(C)CNC(=O)CCc1ccccc1,-0.620,-0.626,>99
COC1C=C(O)N(N(C)C)CC1,COC1CCN(N(C)C)C(=O)C1,-0.753,-0.781,>99
NC(C=C(O)O)CBr,NC(CBr)CC(=O)O,-0.808,-0.835,>99
C=C(O)Oc1cc2ccc(Br)cc2o1,CC(=O)Oc1cc2ccc(Br)cc2o1,-1.138,-1.150,>99
CSC=C(O)CSC,CSCC(=O)CSC,-0.333,-0.320,>99
C=C(O)C(O)=C(O)OCCN,CC(=O)C(O)C(=O)OCCN,-1.371,-1.426,>99
CC(=O)C(=O)C(O)OCCN,CC(=O)C(O)C(=O)OCCN,-0.789,-0.757,>99
CC(=O)C(O)=C(O)OCCN,CC(=O)C(O)C(=O)OCCN,-0.478,-0.537,>99
CC(O)C(=O)C(=O)OCCN,CC(=O)C(O)C(=O)OCCN,-0.253,-0.244,>99
O=CCC#CO,O=C=CCC=O,-1.302,-1.258,>99
O=C=CC=CO,O=C=CCC=O,-0.193,-0.197,>99
C=C(O)Oc1cc(CO)on1,CC(=O)Oc1cc(CO)on1,-0.989,-1.032,>99
O=C1CC=CC=C1F,O=C1C=CC=CC1F,0.178,0.190,<1
Oc1ccccc1F,O=C1C=CC=CC1F,1.055,1.026,<1
C=C(O)N=c1cnc(C2CC2)c[nH]1,CC(=O)Nc1cnc(C2CC2)cn1,-1.601,-1.628,>99
CC(O)=Nc1cnc(C2CC2)cn1,CC(=O)Nc1cnc(C2CC2)cn1,-0.243,-0.286,>99
CC(=O)N=c1cnc(C2CC2)c[nH]1,CC(=O)Nc1cnc(C2CC2)cn1,-0.418,-0.444,>99
C=C(O)Nc1cnc(C2CC2)cn1,CC(=O)Nc1cnc(C2CC2)cn1,-1.066,-1.093,>99
N=c1[nH]c2ccc([N+](=O)[O-])cc2[nH]1,Nc1nc2ccc([N+](=O)[O-])cc2[nH]1,-0.308,-0.295,>99
Nc1nc2cc([N+](=O)[O-])ccc2[nH]1,Nc1nc2ccc([N+](=O)[O-])cc2[nH]1,-0.018,-0.019,67